# Electron affinities of radicals (computed, gas phase, 298.15 K, machine-learned potential, ±0.5 kcal/mol)

radical: anion | electron affinity (kcal/mol)
C=CN1CC(N(C)C)[CH]C1=O: C=CN1CC(N(C)C)[CH-]C1=O | 46.9
O=C[CH]COc1ccccc1: O=C[CH-]COc1ccccc1 | 56.2
[C]#Cc1ccc(N(C)C)nc1: [C-]#Cc1ccc(N(C)C)nc1 | 67.2